## Bonds broken and formed (calculated, isolated molecules, 298.15 K, bond dissociation enthalpies in kJ/mol, ±2 kJ/mol)

O=C(O)CC(=O)C(=O)C(=O)O + ClCl (chlorine) → O=C(O)Cl + O=C(O)CC(=O)C(=O)Cl
Broken: C-C in O=C(O)CC(=O)C(=O)C(=O)O 314, Cl-Cl in ClCl (chlorine) 242
Formed: C-Cl in O=C(O)Cl 352, C-Cl in O=C(O)CC(=O)C(=O)Cl 330
ΔH = 556 - 682 = -126 kJ/mol

O=C(NCCO)OCc1ccccc1 + N (ammonia) → NO (hydroxylamine) + CCNC(=O)OCc1ccccc1
Broken: O-C in O=C(NCCO)OCc1ccccc1 404, N-H in N (ammonia) 449
Formed: O-N in NO (hydroxylamine) 266, C-H in CCNC(=O)OCc1ccccc1 429
ΔH = 853 - 695 = 158 kJ/mol

O=C(CB(O)O)N=CC(F)F + O (water) → ON=CC(F)F + O=CCB(O)O
Broken: N-C in O=C(CB(O)O)N=CC(F)F 326, O-H in O (water) 496
Formed: N-O in ON=CC(F)F 267, C-H in O=CCB(O)O 378
ΔH = 822 - 645 = 177 kJ/mol

CC(=O)NC1C=C(c2ccc(F)cc2)C1 + Cl (hydrogen chloride) → CCl (chloromethane) + O=CNC1C=C(c2ccc(F)cc2)C1
Broken: C-C in CC(=O)NC1C=C(c2ccc(F)cc2)C1 368, Cl-H in Cl (hydrogen chloride) 431
Formed: C-Cl in CCl (chloromethane) 350, C-H in O=CNC1C=C(c2ccc(F)cc2)C1 393
ΔH = 799 - 743 = 56 kJ/mol